Computed enthalpies of homolysis (gas phase, 298.15 K, some bonds left out, machine-learned potential, ±2 kJ/mol):

CC#CC1CCC=C1c1ccc([N+](=O)[O-])cc1

{"bond": "C-H", "radicals_formed": "CC#C[C]1CCC=C1c1ccc([N+](=O)[O-])cc1 + [H]", "enthalpy_of_homolysis_kj_per_mol": 320.0}
{"bond": "C-H", "radicals_formed": "CC#CC1C[CH]C=C1c1ccc([N+](=O)[O-])cc1 + [H]", "enthalpy_of_homolysis_kj_per_mol": 333.1}
{"bond": "C-H", "radicals_formed": "[CH2]C#CC1CCC=C1c1ccc([N+](=O)[O-])cc1 + [H]", "enthalpy_of_homolysis_kj_per_mol": 380.6}
{"bond": "C-H", "radicals_formed": "CC#CC1[CH]CC=C1c1ccc([N+](=O)[O-])cc1 + [H]", "enthalpy_of_homolysis_kj_per_mol": 411.5}
{"bond": "C-C", "radicals_formed": "[C]#CC + O=[N+]([O-])c1ccc(C2=CCC[CH]2)cc1", "enthalpy_of_homolysis_kj_per_mol": 458.3}
{"bond": "C-H", "radicals_formed": "CC#CC1CCC=C1c1[c]cc([N+](=O)[O-])cc1 + [H]", "enthalpy_of_homolysis_kj_per_mol": 472.2}
{"bond": "C-H", "radicals_formed": "CC#CC1CC[C]=C1c1ccc([N+](=O)[O-])cc1 + [H]", "enthalpy_of_homolysis_kj_per_mol": 473.8}
{"bond": "C-H", "radicals_formed": "CC#CC1CCC=C1c1c[c]c([N+](=O)[O-])cc1 + [H]", "enthalpy_of_homolysis_kj_per_mol": 482.5}
{"bond": "C-C", "radicals_formed": "CC#CC1[C]=CCC1 + O=[N+]([O-])c1cc[c]cc1", "enthalpy_of_homolysis_kj_per_mol": 515.7}
{"bond": "C-C", "radicals_formed": "[CH3] + [C]#CC1CCC=C1c1ccc([N+](=O)[O-])cc1", "enthalpy_of_homolysis_kj_per_mol": 526.2}

CN(C)c1ccc2nc(-c3ccccc3)[nH]c2c1

{"bond": "C-N", "radicals_formed": "[CH3] + C[N]c1ccc2nc(-c3ccccc3)[nH]c2c1", "enthalpy_of_homolysis_kj_per_mol": 279.7}
{"bond": "N-H", "radicals_formed": "CN(C)c1ccc2c(c1)[N]C(c1ccccc1)=N2 + [H]", "enthalpy_of_homolysis_kj_per_mol": 361.5}
{"bond": "C-H", "radicals_formed": "[CH2]N(C)c1ccc2nc(-c3ccccc3)[nH]c2c1 + [H]", "enthalpy_of_homolysis_kj_per_mol": 374.7}
{"bond": "C-N", "radicals_formed": "C[N]C + [c]1ccc2nc(-c3ccccc3)[nH]c2c1", "enthalpy_of_homolysis_kj_per_mol": 392.0}
{"bond": "C-H", "radicals_formed": "CN(C)c1[c]cc2nc(-c3ccccc3)[nH]c2c1 + [H]", "enthalpy_of_homolysis_kj_per_mol": 465.2}
{"bond": "C-H", "radicals_formed": "CN(C)c1ccc2nc(-c3[c]cccc3)[nH]c2c1 + [H]", "enthalpy_of_homolysis_kj_per_mol": 465.4}
{"bond": "C-H", "radicals_formed": "CN(C)c1[c]c2[nH]c(-c3ccccc3)nc2cc1 + [H]", "enthalpy_of_homolysis_kj_per_mol": 470.2}
{"bond": "C-H", "radicals_formed": "CN(C)c1ccc2nc(-c3c[c]ccc3)[nH]c2c1 + [H]", "enthalpy_of_homolysis_kj_per_mol": 471.2}
{"bond": "C-H", "radicals_formed": "CN(C)c1ccc2nc(-c3cc[c]cc3)[nH]c2c1 + [H]", "enthalpy_of_homolysis_kj_per_mol": 472.5}
{"bond": "C-H", "radicals_formed": "CN(C)c1c[c]c2nc(-c3ccccc3)[nH]c2c1 + [H]", "enthalpy_of_homolysis_kj_per_mol": 477.2}
{"bond": "C-C", "radicals_formed": "CN(C)c1ccc2n[c][nH]c2c1 + [c]1ccccc1", "enthalpy_of_homolysis_kj_per_mol": 519.3}

CC(=O)OC=NO

{"bond": "N-O", "radicals_formed": "CC(=O)OC=[N] + [OH]", "enthalpy_of_homolysis_kj_per_mol": 268.3}
{"bond": "C-O", "radicals_formed": "C[C]=O + [O]C=NO", "enthalpy_of_homolysis_kj_per_mol": 287.7}
{"bond": "O-H", "radicals_formed": "CC(=O)OC=N[O] + [H]", "enthalpy_of_homolysis_kj_per_mol": 365.9}
{"bond": "C-O", "radicals_formed": "CC([O])=O + [CH]=NO", "enthalpy_of_homolysis_kj_per_mol": 398.6}
{"bond": "C-C", "radicals_formed": "[CH3] + O=[C]OC=NO", "enthalpy_of_homolysis_kj_per_mol": 405.1}
{"bond": "C-H", "radicals_formed": "[CH2]C(=O)OC=NO + [H]", "enthalpy_of_homolysis_kj_per_mol": 411.5}
{"bond": "C-H", "radicals_formed": "CC(=O)O[C]=NO + [H]", "enthalpy_of_homolysis_kj_per_mol": 464.5}

OB(O)c1cc(C2CCC2)no1

{"bond": "C-H", "radicals_formed": "OB(O)c1cc([C]2CCC2)no1 + [H]", "enthalpy_of_homolysis_kj_per_mol": 376.9}
{"bond": "C-H", "radicals_formed": "OB(O)c1cc(C2C[CH]C2)no1 + [H]", "enthalpy_of_homolysis_kj_per_mol": 419.9}
{"bond": "C-H", "radicals_formed": "OB(O)c1cc(C2[CH]CC2)no1 + [H]", "enthalpy_of_homolysis_kj_per_mol": 421.5}
{"bond": "C-C", "radicals_formed": "OB(O)c1c[c]no1 + [CH]1CCC1", "enthalpy_of_homolysis_kj_per_mol": 462.8}
{"bond": "O-H", "radicals_formed": "[O]B(O)c1cc(C2CCC2)no1 + [H]", "enthalpy_of_homolysis_kj_per_mol": 499.4}
{"bond": "C-H", "radicals_formed": "OB(O)c1[c]c(C2CCC2)no1 + [H]", "enthalpy_of_homolysis_kj_per_mol": 508.7}
{"bond": "C-B", "radicals_formed": "O[B]O + [c]1cc(C2CCC2)no1", "enthalpy_of_homolysis_kj_per_mol": 529.9}
{"bond": "B-O", "radicals_formed": "[OH] + O[B]c1cc(C2CCC2)no1", "enthalpy_of_homolysis_kj_per_mol": 636.0}

CS(=O)(=O)c1ccc(O)cc1

{"bond": "C-S", "radicals_formed": "[CH3] + O=[S](=O)c1ccc(O)cc1", "enthalpy_of_homolysis_kj_per_mol": 300.2}
{"bond": "C-S", "radicals_formed": "C[S](=O)=O + Oc1cc[c]cc1", "enthalpy_of_homolysis_kj_per_mol": 355.1}
{"bond": "O-H", "radicals_formed": "CS(=O)(=O)c1ccc([O])cc1 + [H]", "enthalpy_of_homolysis_kj_per_mol": 380.3}
{"bond": "C-H", "radicals_formed": "[CH2]S(=O)(=O)c1ccc(O)cc1 + [H]", "enthalpy_of_homolysis_kj_per_mol": 435.8}
{"bond": "C-O", "radicals_formed": "CS(=O)(=O)c1cc[c]cc1 + [OH]", "enthalpy_of_homolysis_kj_per_mol": 471.2}
{"bond": "C-H", "radicals_formed": "CS(=O)(=O)c1c[c]c(O)cc1 + [H]", "enthalpy_of_homolysis_kj_per_mol": 476.2}
{"bond": "C-H", "radicals_formed": "CS(=O)(=O)c1[c]cc(O)cc1 + [H]", "enthalpy_of_homolysis_kj_per_mol": 479.1}

N#CC1CCC(Br)CC1

{"bond": "C-Br", "radicals_formed": "N#CC1CC[CH]CC1 + [Br]", "enthalpy_of_homolysis_kj_per_mol": 301.5}
{"bond": "C-H", "radicals_formed": "N#C[C]1CCC(Br)CC1 + [H]", "enthalpy_of_homolysis_kj_per_mol": 381.0}
{"bond": "C-H", "radicals_formed": "N#CC1C[CH]C(Br)CC1 + [H]", "enthalpy_of_homolysis_kj_per_mol": 405.5}
{"bond": "C-H", "radicals_formed": "N#CC1CC[C](Br)CC1 + [H]", "enthalpy_of_homolysis_kj_per_mol": 410.7}
{"bond": "C-H", "radicals_formed": "N#CC1[CH]CC(Br)CC1 + [H]", "enthalpy_of_homolysis_kj_per_mol": 423.1}
{"bond": "C-C", "radicals_formed": "[C]#N + BrC1CC[CH]CC1", "enthalpy_of_homolysis_kj_per_mol": 504.1}

CC(=O)ON1CCOC(C(C)C)C1

{"bond": "N-O", "radicals_formed": "CC([O])=O + CC(C)C1C[N]CCO1", "enthalpy_of_homolysis_kj_per_mol": 227.8}
{"bond": "C-O", "radicals_formed": "C[C]=O + CC(C)C1CN([O])CCO1", "enthalpy_of_homolysis_kj_per_mol": 280.0}
{"bond": "C-C", "radicals_formed": "CC(=O)ON1C[CH]OCC1 + C[CH]C", "enthalpy_of_homolysis_kj_per_mol": 365.6}
{"bond": "C-C", "radicals_formed": "C[CH]C1CN(OC(C)=O)CCO1 + [CH3]", "enthalpy_of_homolysis_kj_per_mol": 375.8}
{"bond": "C-C", "radicals_formed": "[CH3] + CC(C)C1CN(O[C]=O)CCO1", "enthalpy_of_homolysis_kj_per_mol": 385.9}
{"bond": "C-H", "radicals_formed": "CC(=O)ON1[CH]COC(C(C)C)C1 + [H]", "enthalpy_of_homolysis_kj_per_mol": 403.4}
{"bond": "C-H", "radicals_formed": "CC(=O)ON1[CH]C(C(C)C)OCC1 + [H]", "enthalpy_of_homolysis_kj_per_mol": 403.6}
{"bond": "C-H", "radicals_formed": "CC(=O)ON1CCO[C](C(C)C)C1 + [H]", "enthalpy_of_homolysis_kj_per_mol": 403.8}
{"bond": "C-H", "radicals_formed": "C[C](C)C1CN(OC(C)=O)CCO1 + [H]", "enthalpy_of_homolysis_kj_per_mol": 408.1}
{"bond": "C-H", "radicals_formed": "CC(=O)ON1C[CH]OC(C(C)C)C1 + [H]", "enthalpy_of_homolysis_kj_per_mol": 409.0}
{"bond": "C-H", "radicals_formed": "[CH2]C(=O)ON1CCOC(C(C)C)C1 + [H]", "enthalpy_of_homolysis_kj_per_mol": 412.0}
{"bond": "C-H", "radicals_formed": "[CH2]C(C)C1CN(OC(C)=O)CCO1 + [H]", "enthalpy_of_homolysis_kj_per_mol": 426.8}

CC1CCCC1C(F)F

{"bond": "C-C", "radicals_formed": "[CH3] + FC(F)C1[CH]CCC1", "enthalpy_of_homolysis_kj_per_mol": 363.1}
{"bond": "C-C", "radicals_formed": "CC1[CH]CCC1 + F[CH]F", "enthalpy_of_homolysis_kj_per_mol": 390.7}
{"bond": "C-H", "radicals_formed": "C[C]1CCCC1C(F)F + [H]", "enthalpy_of_homolysis_kj_per_mol": 398.7}
{"bond": "C-H", "radicals_formed": "CC1CC[CH]C1C(F)F + [H]", "enthalpy_of_homolysis_kj_per_mol": 405.5}
{"bond": "C-H", "radicals_formed": "CC1C[CH]CC1C(F)F + [H]", "enthalpy_of_homolysis_kj_per_mol": 405.6}
{"bond": "C-H", "radicals_formed": "CC1[CH]CCC1C(F)F + [H]", "enthalpy_of_homolysis_kj_per_mol": 406.2}
{"bond": "C-H", "radicals_formed": "CC1CCC[C]1C(F)F + [H]", "enthalpy_of_homolysis_kj_per_mol": 411.0}
{"bond": "C-H", "radicals_formed": "CC1CCCC1[C](F)F + [H]", "enthalpy_of_homolysis_kj_per_mol": 424.4}
{"bond": "C-H", "radicals_formed": "[CH2]C1CCCC1C(F)F + [H]", "enthalpy_of_homolysis_kj_per_mol": 426.9}
{"bond": "C-F", "radicals_formed": "CC1CCCC1[CH]F + [F]", "enthalpy_of_homolysis_kj_per_mol": 508.9}